**Isomers, computed (gas phase, 298.15 K, ±0.2 kcal/mol)**

**C11H12O**

isomer: relative enthalpy (kcal/mol)
O=C/C=C/CCc1ccccc1: 0.0
O=C/C=C\CCc1ccccc1: 2.0

**C5H9NOS2**

CS/C=C/C=N/[S@](C)=O: 0.0
CS/C=C\C=N\[S@](C)=O: 1.2
CS/C=C/C=N\[S@](C)=O: 4.6
CS/C=C\C=N/[S@](C)=O: 5.6